Bond dissociation enthalpies (calculated, isolated molecules, 298.15 K, some bonds left out, from a machine-learned potential, ±0.02 eV):

CS(=O)C(O)CC=O

bond: radicals formed | bond dissociation enthalpy (eV)
C-S: C[S]=O + O=CC[CH]O | 2.251
C-S: [CH3] + O=CCC(O)[S]=O | 2.476
C-C: CS(=O)[CH]O + [CH2]C=O | 3.422
C-C: [CH2]C(O)S(C)=O + [CH]=O | 3.629
C-H: CS(=O)C(O)C[C]=O + [H] | 3.909
C-H: CS(=O)C(O)[CH]C=O + [H] | 3.975
C-H: CS(=O)[C](O)CC=O + [H] | 4.038
C-O: CS(=O)[CH]CC=O + [OH] | 4.192
C-H: [CH2]S(=O)C(O)CC=O + [H] | 4.436

CSC(O)CC=O

C-S: C[S] + O=CC[CH]O | 3.004
C-S: [CH3] + O=CCC(O)[S] | 3.227
C-C: CS[CH]O + [CH2]C=O | 3.357
C-C: [CH2]C(O)SC + [CH]=O | 3.610
C-H: CSC(O)C[C]=O + [H] | 3.892
C-O: CS[CH]CC=O + [OH] | 3.902
C-H: CS[C](O)CC=O + [H] | 3.927
C-H: CSC(O)[CH]C=O + [H] | 3.950
C-H: [CH2]SC(O)CC=O + [H] | 4.106
O-H: CSC([O])CC=O + [H] | 4.507

N#CCC(O)CC=O

C-C: [CH2]C#N + O=CC[CH]O | 3.494
C-C: N#CC[CH]O + [CH2]C=O | 3.601
C-C: [CH2]C(O)CC#N + [CH]=O | 3.743
C-H: N#CCC(O)C[C]=O + [H] | 3.938
C-H: N#CCC(O)[CH]C=O + [H] | 4.080
C-H: N#C[CH]C(O)CC=O + [H] | 4.100
C-H: N#CC[C](O)CC=O + [H] | 4.118
C-O: N#CC[CH]CC=O + [OH] | 4.252
O-H: N#CCC([O])CC=O + [H] | 4.731
C-C: [C]#N + [CH2]C(O)CC=O | 5.295

NC(=O)C(O)CC=O

C-C: NC(=O)[CH]O + [CH2]C=O | 3.121
C-H: NC(=O)[C](O)CC=O + [H] | 3.704
C-C: N[C]=O + O=CC[CH]O | 3.729
C-C: [CH2]C(O)C(N)=O + [CH]=O | 3.769
C-H: NC(=O)C(O)C[C]=O + [H] | 3.935
C-H: NC(=O)C(O)[CH]C=O + [H] | 3.943
C-O: NC(=O)[CH]CC=O + [OH] | 4.062
C-N: [NH2] + O=[C]C(O)CC=O | 4.478
O-H: NC(=O)C([O])CC=O + [H] | 4.691
N-H: [NH]C(=O)C(O)CC=O + [H] | 5.045

O=CCC(O)B(O)O

C-C: [CH2]C=O + O[CH]B(O)O | 3.152
C-H: O=CC[C](O)B(O)O + [H] | 3.655
C-C: [CH]=O + [CH2]C(O)B(O)O | 3.702
C-H: O=C[CH]C(O)B(O)O + [H] | 3.890
C-H: O=[C]CC(O)B(O)O + [H] | 3.903
C-O: O=CC[CH]B(O)O + [OH] | 3.958
C-B: O=CC[CH]O + O[B]O | 4.320
O-H: [O]C(CC=O)B(O)O + [H] | 4.503
O-H: [O]B(O)C(O)CC=O + [H] | 5.094
B-O: O=CCC(O)[B]O + [OH] | 6.757

O=CCC(O)Br

C-Br: O=CC[CH]O + [Br] | 2.950
C-C: [CH2]C=O + O[CH]Br | 3.553
C-C: [CH]=O + [CH2]C(O)Br | 3.557
C-H: O=C[CH]C(O)Br + [H] | 3.892
C-H: O=[C]CC(O)Br + [H] | 3.929
C-H: O=CC[C](O)Br + [H] | 4.196
C-O: O=CC[CH]Br + [OH] | 4.243
O-H: [O]C(Br)CC=O + [H] | 4.662